**Geometry and vibrations of CO/C=N\C(=O)CCC(C)=O, C7H11NO3 (computed, isolated molecules, Å, at the energy minimum)**

22
CO/C=N\C(=O)CCC(C)=O C7H11NO3
C 0.5772 0.0184 -1.8435
O 0.2655 1.7870 -0.2779
C -0.6664 -0.6407 -1.2868
H 1.3906 -0.7003 -1.9348
H 3.0706 0.7649 -0.5948
C -0.3858 -1.2893 0.0511
H -0.0132 -0.0156 2.3958
H -1.0416 -1.4134 -1.9581
C -1.0335 0.3520 2.3349
C 1.0381 1.1821 -0.9913
H 2.8124 1.5853 -2.1268
O -1.9634 -0.7081 2.5955
O 0.7336 -1.3693 0.5146
C 2.4914 1.5482 -1.0859
H 0.3844 0.4138 -2.8447
H -1.2237 1.0919 3.1034
H -1.2059 0.7880 1.3533
H -2.8607 -2.3762 2.0296
N -1.4900 -1.9101 0.6131
H -1.4702 0.0843 -1.1576
H 2.6740 2.5001 -0.5979
C -2.0833 -1.6929 1.7090

Frequencies (harmonic, cm-1): 34, 48, 78, 91, 106, 148, 173, 236, 259, 282, 296, 330, 401, 471, 500, 542, 634, 646, 759, 783, 798, 894, 938, 958, 994, 1003, 1038, 1083, 1142, 1174, 1199, 1213, 1223, 1254, 1292, 1378, 1393, 1414, 1447, 1451, 1458, 1474, 1480, 1486, 1508, 1516, 1733, 1745, 1773, 3041, 3044, 3065, 3066, 3102, 3113, 3115, 3156, 3164, 3178, 3182
Zero-point energy: 112.2 kcal/mol
Entropy at 298.15 K (vibrations below 60 cm^-1 counted as 60): 458.5 J/(mol K)
Rotational constants (GHz): 2.002, 0.707, 0.610